# Vibrations (calculated, gas phase, harmonic)

## C/C(Cl)=C\CCl, C4H6Cl2

Harmonic vibrations (cm^-1): 41, 102, 169, 273, 322, 375, 440, 470, 684, 726, 879, 923, 978, 1066, 1106, 1124, 1215, 1284, 1363, 1426, 1481, 1487, 1508, 1710, 3052, 3107, 3120, 3150, 3175, 3196
Zero-point energy: 57.1 kcal/mol
Entropy at 298.15 K (vibrations below 60 cm^-1 counted as 60): 360.8 J/(mol K)
Rotational constants (GHz): 5.210, 0.941, 0.866

## C/C(Cl)=C\CO, C4H7ClO

Harmonic vibrations (cm^-1): 65, 130, 185, 259, 313, 342, 411, 440, 502, 700, 870, 943, 993, 1047, 1068, 1108, 1147, 1220, 1328, 1377, 1424, 1425, 1484, 1492, 1522, 1711, 3048, 3055, 3102, 3117, 3151, 3183, 3837
Zero-point energy: 65.8 kcal/mol
Entropy at 298.15 K (vibrations below 60 cm^-1 counted as 60): 355.9 J/(mol K)
Rotational constants (GHz): 5.858, 1.380, 1.191

## C/C(Cl)=C/O, C3H5ClO

Harmonic vibrations (cm^-1): 204, 232, 272, 320, 426, 529, 593, 636, 872, 1002, 1073, 1142, 1199, 1298, 1395, 1427, 1478, 1506, 1737, 3040, 3109, 3128, 3222, 3759
Zero-point energy: 48.0 kcal/mol
Entropy at 298.15 K (vibrations below 60 cm^-1 counted as 60): 316.7 J/(mol K)
Rotational constants (GHz): 4.985, 3.658, 2.138

## C/C(Cl)=C\O, C3H5ClO

Harmonic vibrations (cm^-1): 139, 194, 245, 287, 322, 422, 476, 748, 851, 991, 1067, 1119, 1168, 1287, 1374, 1426, 1488, 1495, 1751, 3044, 3110, 3146, 3202, 3888
Zero-point energy: 47.5 kcal/mol
Entropy at 298.15 K (vibrations below 60 cm^-1 counted as 60): 326.4 J/(mol K)
Rotational constants (GHz): 7.726, 2.511, 1.917